## Conformers, computed (gas phase, atoms numbered as in the SMILES, hydrogens last, ±0.4 kJ/mol)

### c1cc([C@H]2CO2)oc1C1CCC1

conformer: shape | ΔE (kJ/mol)
1: C2-C3-C4-C5 -59°; O7-C8-C9-C10 -55° | 0.0
2: C2-C3-C4-C5 -27°; O7-C8-C9-C10 -52° | 1.8
3: C2-C3-C4-C5 -60°; O7-C8-C9-C10 78° | 2.4
4: C2-C3-C4-C5 -60°; O7-C8-C9-C10 -177° | 2.4
5: C2-C3-C4-C5 -60°; O7-C8-C9-C10 49° | 5.5

### CC(C)CC(=O)Nc1cccc(C(=O)O)c1

1: C1-C2-C4-C5 -174°; C2-C4-C5-O6 50°; C4-C5-N7-C8 -180°; C5-N7-C8-C9 1°; C11-C12-C13-O14 179° | 0.0
2: C1-C2-C4-C5 173°; C2-C4-C5-O6 -53°; C4-C5-N7-C8 180°; C5-N7-C8-C9 1°; C11-C12-C13-O14 1° | 1.5
3: C1-C2-C4-C5 63°; C2-C4-C5-O6 51°; C4-C5-N7-C8 -179°; C5-N7-C8-C9 179°; C11-C12-C13-O14 1° | 3.8
4: C1-C2-C4-C5 57°; C2-C4-C5-O6 -106°; C4-C5-N7-C8 -177°; C5-N7-C8-C9 -3°; C11-C12-C13-O14 0° | 4.5
5: C1-C2-C4-C5 64°; C2-C4-C5-O6 -78°; C4-C5-N7-C8 -177°; C5-N7-C8-C9 -2°; C11-C12-C13-O14 -179° | 4.8

### CCN(C)C(=O)COC

1: C1-C2-N3-C4 -88°; C2-N3-C5-O6 -2°; N3-C5-C7-O8 -50°; C5-C7-O8-C9 -65° | 0.0
2: C1-C2-N3-C4 -70°; C2-N3-C5-O6 -179°; N3-C5-C7-O8 -59°; C5-C7-O8-C9 -67° | 0.1
3: C1-C2-N3-C4 92°; C2-N3-C5-O6 -4°; N3-C5-C7-O8 -61°; C5-C7-O8-C9 -64° | 0.6
4: C1-C2-N3-C4 -75°; C2-N3-C5-O6 -167°; N3-C5-C7-O8 58°; C5-C7-O8-C9 65° | 1.1
5: C1-C2-N3-C4 -88°; C2-N3-C5-O6 -4°; N3-C5-C7-O8 -52°; C5-C7-O8-C9 -176° | 4.6

### CN(C)C1(S(=O)(=O)[C@H](F)/C=C\c2ccccc2)CCCCC1

1: C1-N2-C4-S5 -59°; N2-C4-S5-O6 82°; C4-S5-C8-F9 69°; S5-C8-C10-C11 -107°; C10-C11-C12-C13 -141°; N2 on C4 axial; S5 on C4 equatorial | 0.0
2: C1-N2-C4-S5 59°; N2-C4-S5-O6 46°; C4-S5-C8-F9 45°; S5-C8-C10-C11 -105°; C10-C11-C12-C13 -137°; N2 on C4 axial; S5 on C4 equatorial | 0.7
3: C1-N2-C4-S5 67°; N2-C4-S5-O6 151°; C4-S5-C8-F9 49°; S5-C8-C10-C11 -106°; C10-C11-C12-C13 43°; N2 on C4 axial; S5 on C4 equatorial | 4.9
4: C1-N2-C4-S5 58°; N2-C4-S5-O6 47°; C4-S5-C8-F9 43°; S5-C8-C10-C11 -139°; C10-C11-C12-C13 -39°; N2 on C4 axial; S5 on C4 equatorial | 7.7
5: C1-N2-C4-S5 -59°; N2-C4-S5-O6 -165°; C4-S5-C8-F9 -56°; S5-C8-C10-C11 164°; C10-C11-C12-C13 -152°; N2 on C4 axial; S5 on C4 equatorial | 13.6